Isomers (calculated, gas phase, 298.15 K, machine-learned potential, ±0.015 eV):

C11H12O3

isomer: relative enthalpy (eV)
- O=C(O)C/C=C/OCc1ccccc1: 0.003
- O=C(O)C/C=C\OCc1ccccc1: 0.000

C4H7F3O2Si

- COC(=O)C[SiH2]C(F)(F)F: 0.473
- FC(F)(F)O[SiH2]C[C@@H]1CO1: 0.298
- CC(=O)CO[SiH2]C(F)(F)F: 0.000